## Computed conformers (gas phase, atoms numbered as in the SMILES, hydrogens last, machine-learned potential, ±0.4 kJ/mol)

### FC/C=C/C=C\c1ccco1

conformer	shape	ΔE (kJ/mol)
1	F1-C2-C3-C4 -121°; C3-C4-C5-C6 179°; C5-C6-C7-C8 -180°	0.0
2	F1-C2-C3-C4 -1°; C3-C4-C5-C6 -173°; C5-C6-C7-C8 21°	5.0
3	F1-C2-C3-C4 -116°; C3-C4-C5-C6 -47°; C5-C6-C7-C8 -5°	20.0
4	F1-C2-C3-C4 1°; C3-C4-C5-C6 -42°; C5-C6-C7-C8 178°	22.1

### FC/C=C\C=C\c1ccco1

conformer	shape	ΔE (kJ/mol)
1	F1-C2-C3-C4 -133°; C3-C4-C5-C6 -178°; C5-C6-C7-C8 179°	0.0
2	F1-C2-C3-C4 0°; C3-C4-C5-C6 180°; C5-C6-C7-C8 -180°	5.0
3	F1-C2-C3-C4 -131°; C3-C4-C5-C6 -178°; C5-C6-C7-C8 0°	5.6
4	F1-C2-C3-C4 -1°; C3-C4-C5-C6 180°; C5-C6-C7-C8 0°	8.5
5	F1-C2-C3-C4 -142°; C3-C4-C5-C6 -36°; C5-C6-C7-C8 178°	10.1

### CS(=O)(=O)c1cncnn1

conformer	shape	ΔE (kJ/mol)
1	C1-S2-C5-C6 -142°	0.0
2	C1-S2-C5-C6 -1°	26.0

### C=C[C@H](CO)C[C@@H](C=C)c1ccccc1

conformer	shape	ΔE (kJ/mol)
1	C1-C2-C3-C4 -113°; C2-C3-C4-O5 178°; C3-C4-O5-H22 -64°; C2-C3-C6-C7 -66°; C3-C6-C7-C8 177°	0.0
2	C1-C2-C3-C4 -117°; C2-C3-C4-O5 178°; C3-C4-O5-H22 -179°; C2-C3-C6-C7 -63°; C3-C6-C7-C8 -180°	2.1
3	C1-C2-C3-C4 -112°; C2-C3-C4-O5 -61°; C3-C4-O5-H22 76°; C2-C3-C6-C7 -61°; C3-C6-C7-C8 175°	2.4
4	C1-C2-C3-C4 -110°; C2-C3-C4-O5 64°; C3-C4-O5-H22 -49°; C2-C3-C6-C7 75°; C3-C6-C7-C8 174°	8.3
5	C1-C2-C3-C4 15°; C2-C3-C4-O5 173°; C3-C4-O5-H22 -64°; C2-C3-C6-C7 -63°; C3-C6-C7-C8 -179°	8.4

### O[C@H]([C@H]1CCCCS1)[C@H]1OC[C@H]2CC[C@H]3CCSC[C@]321

conformer	shape	ΔE (kJ/mol)
1	H21-O1-C2-C3 -151°; O1-C2-C3-C4 157°; O1-C2-C9-O10 -178°	0.0
2	H21-O1-C2-C3 -43°; O1-C2-C3-C4 -58°; O1-C2-C9-O10 -177°	7.0
3	H21-O1-C2-C3 -153°; O1-C2-C3-C4 31°; O1-C2-C9-O10 175°	9.8

### O[C@H]([C@H]1CCCCS1)[C@@H]1OC[C@H]2CC[C@H]3CCSC[C@@]321

conformer	shape	ΔE (kJ/mol)
1	H21-O1-C2-C3 -66°; O1-C2-C3-C4 47°; O1-C2-C9-O10 57°; C2 on C3 axial; C14 on C15 equatorial; C9 on C20 axial; C12 on C20 equatorial	0.0
2	H21-O1-C2-C3 61°; O1-C2-C3-C4 164°; O1-C2-C9-O10 43°; C2 on C3 equatorial; C14 on C15 equatorial; C9 on C20 axial; C12 on C20 equatorial	1.6
3	H21-O1-C2-C3 40°; O1-C2-C3-C4 -175°; O1-C2-C9-O10 60°; C2 on C3 axial; C14 on C15 equatorial; C9 on C20 axial; C12 on C20 equatorial	5.6
4	H21-O1-C2-C3 65°; O1-C2-C3-C4 41°; O1-C2-C9-O10 49°	6.7
5	H21-O1-C2-C3 70°; O1-C2-C3-C4 48°; O1-C2-C9-O10 46°	10.7